## Length of the C=O bond by substituent (calculated, gas phase)

| substituent | molecule | length of the C=O bond (Å) |
| --- | --- | --- |
| acetoxy | CC(=O)OCNC(=O)COS(C)(=O)=O | 1.211 |
| fluoro | CS(=O)(=O)OCC(=O)NCF | 1.213 |
| trifluoromethyl | CS(=O)(=O)OCC(=O)NCC(F)(F)F | 1.216 |
| aminomethyl | CS(=O)(=O)OCC(=O)NCCN | 1.219 |
| vinyl | C=CCNC(=O)COS(C)(=O)=O | 1.219 |
| H | CNC(=O)COS(C)(=O)=O | 1.220 |
| isopropyl | CC(C)CNC(=O)COS(C)(=O)=O | 1.221 |